Enthalpies of homolysis of NCc1cccnc1N, computed (gas phase, 298.15 K, ±2 kJ/mol)

{"bond": "C-N", "radicals_formed": "amino radical ([NH2]) + [CH2]c1cccnc1N", "enthalpy_of_homolysis_kj_per_mol": 315.9}
{"bond": "C-C", "radicals_formed": "[CH2]N + Nc1[c]cccn1", "enthalpy_of_homolysis_kj_per_mol": 412.8}
{"bond": "C-N", "radicals_formed": "NCc1[c]nccc1 + amino radical ([NH2])", "enthalpy_of_homolysis_kj_per_mol": 449.7}
{"bond": "N-H", "radicals_formed": "[NH]Cc1cccnc1N + hydrogen atom ([H])", "enthalpy_of_homolysis_kj_per_mol": 424.7}
{"bond": "C-H", "radicals_formed": "N[CH]c1cccnc1N + hydrogen atom ([H])", "enthalpy_of_homolysis_kj_per_mol": 348.5}
{"bond": "C-H", "radicals_formed": "NCc1[c]ccnc1N + hydrogen atom ([H])", "enthalpy_of_homolysis_kj_per_mol": 468.2}
{"bond": "C-H", "radicals_formed": "NCc1c[c]cnc1N + hydrogen atom ([H])", "enthalpy_of_homolysis_kj_per_mol": 478.3}
{"bond": "C-H", "radicals_formed": "NCc1cc[c]nc1N + hydrogen atom ([H])", "enthalpy_of_homolysis_kj_per_mol": 449.4}
{"bond": "N-H", "radicals_formed": "[NH]c1ncccc1CN + hydrogen atom ([H])", "enthalpy_of_homolysis_kj_per_mol": 402.0}